## Isomers of C7H13NO2, computed (gas phase, 298.15 K, machine-learned potential, ±1.9 kJ/mol)

{"isomer": "CCCN(C=O)C[C@H]1CO1", "delta_h_relative_to_the_lowest_isomer_listed_kj_per_mol": 155.9}
{"isomer": "NC[C@H]1CCC[C@@H](C=O)O1", "delta_h_relative_to_the_lowest_isomer_listed_kj_per_mol": 95.7}
{"isomer": "COC(=O)N1CCCCC1", "delta_h_relative_to_the_lowest_isomer_listed_kj_per_mol": 0.0}
{"isomer": "C=CC/C(=N\\CCO)OC", "delta_h_relative_to_the_lowest_isomer_listed_kj_per_mol": 177.1}
{"isomer": "CC[C@H]1CCC[C@@H]1[N+](=O)[O-]", "delta_h_relative_to_the_lowest_isomer_listed_kj_per_mol": 270.8}
{"isomer": "C=CO[C@H](O)/C=C/N(C)C", "delta_h_relative_to_the_lowest_isomer_listed_kj_per_mol": 221.4}
{"isomer": "O=CN1CCC(CO)CC1", "delta_h_relative_to_the_lowest_isomer_listed_kj_per_mol": 31.4}
{"isomer": "C=C(C)[C@H](O)CC(=O)CN", "delta_h_relative_to_the_lowest_isomer_listed_kj_per_mol": 110.4}
{"isomer": "CC(=O)NCC[C@H](C)C=O", "delta_h_relative_to_the_lowest_isomer_listed_kj_per_mol": 15.0}
{"isomer": "CC(C)[C@H]1CC(=O)N(O)C1", "delta_h_relative_to_the_lowest_isomer_listed_kj_per_mol": 135.1}
{"isomer": "NC[C@H](CC(=O)O)C1CC1", "delta_h_relative_to_the_lowest_isomer_listed_kj_per_mol": 72.3}
{"isomer": "CC(=O)O/C=N/CC(C)C", "delta_h_relative_to_the_lowest_isomer_listed_kj_per_mol": 48.0}